# Computed conformers (isolated molecules, atoms numbered as in the SMILES, hydrogens last, ±0.4 kJ/mol)

## CN(C)[C@H]1CC[C@@H](/C=N/O)C1

conformer: shape | relative energy (kJ/mol)
- 1: C1-N2-C4-C5 61°; C6-C7-C8-N9 -124°; C8-N9-O10-H25 -180° | 0.0
- 2: C1-N2-C4-C5 60°; C6-C7-C8-N9 -122°; C8-N9-O10-H25 -180° | 0.3
- 3: C1-N2-C4-C5 55°; C6-C7-C8-N9 -122°; C8-N9-O10-H25 -180° | 1.5
- 4: C1-N2-C4-C5 58°; C6-C7-C8-N9 -123°; C8-N9-O10-H25 -180° | 1.6
- 5: C1-N2-C4-C5 75°; C6-C7-C8-N9 -121°; C8-N9-O10-H25 -180° | 4.1

## CN(C)[C@H]1CC[C@@H](/C=N\O)C1

- 1: C1-N2-C4-C5 -176°; C6-C7-C8-N9 -167°; C8-N9-O10-H25 177° | 0.0
- 2: C1-N2-C4-C5 -179°; C6-C7-C8-N9 -76°; C8-N9-O10-H25 -179° | 0.1
- 3: C1-N2-C4-C5 -178°; C6-C7-C8-N9 -162°; C8-N9-O10-H25 178° | 0.2
- 4: C1-N2-C4-C5 -176°; C6-C7-C8-N9 -142°; C8-N9-O10-H25 178° | 0.7
- 5: C1-N2-C4-C5 -72°; C6-C7-C8-N9 -153°; C8-N9-O10-H25 178° | 6.3

## C[S@](=O)/C=C/[C@H](C=O)[S@](C)=O

- 1: C1-S2-C4-C5 121°; C4-C5-C6-C7 -162°; C5-C6-C7-O8 -28°; C5-C6-S9-C10 52° | 0.0
- 2: C1-S2-C4-C5 119°; C4-C5-C6-C7 63°; C5-C6-C7-O8 143°; C5-C6-S9-C10 -174° | 4.6
- 3: C1-S2-C4-C5 115°; C4-C5-C6-C7 44°; C5-C6-C7-O8 -10°; C5-C6-S9-C10 -63° | 5.2
- 4: C1-S2-C4-C5 116°; C4-C5-C6-C7 -130°; C5-C6-C7-O8 142°; C5-C6-S9-C10 -176° | 10.0